**Dissociation curves of cyclopentane, C1CCCC1 and dimethyl disulfide, CSSC, C···S, calculated (isolated molecules, molecules kept rigid in the shapes that they have in contact, zero with the same shapes far apart, machine-learned potential, ±0.1 kcal/mol)**

distance (Å),energy (kcal/mol)
3.38,-1.5
3.58,-3.0
3.78,-3.3
3.98,-3.1
4.18,-2.7
4.48,-2.1
4.78,-1.5
5.28,-0.9
5.78,-0.5
6.78,-0.2
7.78,-0.1
9.78,0.0